Enthalpies of isomers of C13H17BF3N3O4 (computed, isolated molecules, 298.15 K, from a machine-learned potential, ±0.3 kcal/mol)

| isomer | enthalpy above the lowest of these (kcal/mol) |
| --- | --- |
| CC(C)[C@H]1C[C@H](B(O)O)[C@@H](C(=O)NC(F)(F)F)c2nnccc2O1 | 0.0 |
| CC(C)[C@H]1C[C@H](B(O)O)[C@H](C(=O)NC(F)(F)F)c2nnccc2O1 | 0.3 |
| CC(C)[C@H]1C[C@@H](B(O)O)[C@H](C(=O)NC(F)(F)F)c2nnccc2O1 | 3.3 |
| CC(C)[C@H]1C[C@@H](B(O)O)[C@@H](C(=O)NC(F)(F)F)c2nnccc2O1 | 5.2 |